## Reaction enthalpies from bond strengths (calculated, isolated molecules, 298.15 K, bond dissociation enthalpies in kJ/mol, machine-learned potential, ±2 kJ/mol)

CC(=O)CNCC(N)=O + [H][H] -> NC(=O)CNCC=O + C
Broken: C-C in CC(=O)CNCC(N)=O 357.0, H-H in [H][H] 435.4
Formed: C-H in NC(=O)CNCC=O 373.7, C-H in C 438.0
ΔH = 792.4 - 811.7 = -19.3 kJ/mol

CC(=O)CNCF + CCl -> CCNCF + CC(=O)Cl
Broken: C-C in CC(=O)CNCF 327.1, C-Cl in CCl 349.7
Formed: C-C in CCNCF 353.2, C-Cl in CC(=O)Cl 352.4
ΔH = 676.8 - 705.6 = -28.8 kJ/mol